**Conformers, computed (isolated molecules, atoms numbered as in the SMILES, hydrogens last, from a machine-learned potential, ±0.004 eV)**

**CCCOC(=N)CC1CC1**

conformer: shape | energy above the lowest (eV)
1: C1-C2-C3-O4 -65°; C2-C3-O4-C5 178°; C3-O4-C5-N6 -1°; O4-C5-C7-C8 171°; C5-C7-C8-C9 81° | 0.000
2: C1-C2-C3-O4 180°; C2-C3-O4-C5 -179°; C3-O4-C5-N6 -1°; O4-C5-C7-C8 172°; C5-C7-C8-C9 81° | 0.005
3: C1-C2-C3-O4 -180°; C2-C3-O4-C5 83°; C3-O4-C5-N6 2°; O4-C5-C7-C8 -170°; C5-C7-C8-C9 -81° | 0.018
4: C1-C2-C3-O4 -63°; C2-C3-O4-C5 -179°; C3-O4-C5-N6 1°; O4-C5-C7-C8 68°; C5-C7-C8-C9 82° | 0.040
5: C1-C2-C3-O4 57°; C2-C3-O4-C5 80°; C3-O4-C5-N6 3°; O4-C5-C7-C8 60°; C5-C7-C8-C9 79° | 0.048

**COC(=O)C1=C[C@@H](Br)C1**

1: C1-O2-C3-O4 1°; O2-C3-C5-C6 -1° | 0.000
2: C1-O2-C3-O4 -1°; O2-C3-C5-C6 -180° | 0.010

**O=C(/C=C/c1ccc(F)cc1)Cc1ccncc1**

1: O1-C2-C3-C4 -2°; C3-C4-C5-C6 -6°; O1-C2-C12-C13 -111°; C2-C12-C13-C14 64° | 0.000
2: O1-C2-C3-C4 -177°; C3-C4-C5-C6 10°; O1-C2-C12-C13 106°; C2-C12-C13-C14 135° | 0.000
3: O1-C2-C3-C4 -2°; C3-C4-C5-C6 -180°; O1-C2-C12-C13 -108°; C2-C12-C13-C14 60° | 0.001
4: O1-C2-C3-C4 0°; C3-C4-C5-C6 -174°; O1-C2-C12-C13 -113°; C2-C12-C13-C14 -111° | 0.003

**C#Cc1coc(OC)n1**

1: O5-C6-O7-C8 180° | 0.000
2: O5-C6-O7-C8 0° | 0.158